**Reaction thermochemistry, calculated (gas phase, 298.15 K, ±3 kJ/mol)**

reaction	heat of reaction (kJ/mol)	ΔG (kJ/mol)
CC(=O)NCC(C)(C)S(C)(=O)=O + methane, C -> CC(C)S(C)(=O)=O + CCNC(C)=O	31.0	15.7
CC(=O)NCC(C)(C)S(C)(=O)=O + methane, C -> ethane, CC + CC(=O)NCC(C)S(C)(=O)=O	23.4	17.0
CC(=O)NCC(C)(C)S(C)(=O)=O + chlorine, ClCl -> CC(C)(CNC(=O)CCl)S(C)(=O)=O + hydrogen chloride, Cl	-108.1	-99.7
CC(=O)NCC(C)(C)S(C)(=O)=O + chlorine, ClCl -> CC(=O)NC(Cl)C(C)(C)S(C)(=O)=O + hydrogen chloride, Cl	-115.7	-109.7
CC(=O)NCC(C)(C)S(C)(=O)=O + water, O -> acetic acid, CC(=O)O + CC(C)(CN)S(C)(=O)=O	33.8	28.5
CC(=O)NCC(C)(C)c1ccccc1 + chlorine, ClCl -> CC(C)(CNC(=O)CCl)c1ccccc1 + hydrogen chloride, Cl	-113.9	-108.0
CC(=O)NCC(C)(C)c1ccccc1 + methane, C -> CC(=O)NCC(C)C + toluene, Cc1ccccc1	18.4	0.8
CC(=O)NCC(C)(C)c1ccccc1 + nitric acid, O[N+](=O)[O-] -> CC(=O)NCC(C)(C)c1cccc([N+](=O)[O-])c1 + water, O	-128.6	-120.5
CC(=O)NCC(C)(C)c1ccccc1 + nitric acid, O[N+](=O)[O-] -> CC(=O)NCC(C)(C)c1ccccc1[N+](=O)[O-] + water, O	-103.1	-94.0
CC(=O)NCC(C)(C)c1ccccc1 + water, O -> acetic acid, CC(=O)O + CC(C)(CN)c1ccccc1	28.8	22.9
CC(=O)NCC(C)(C)c1ccccc1 + chlorine, ClCl -> CC(=O)NCC(C)(C)c1ccc(Cl)cc1 + hydrogen chloride, Cl	-123.1	-120.6
CC(=O)NCC(C)(C)c1ccccc1 + chlorine, ClCl -> CC(=O)NCC(C)(C)c1cccc(Cl)c1 + hydrogen chloride, Cl	-124.1	-120.9
CC(=O)NCC(C)(C)c1ccccc1 + chlorine, ClCl -> CC(=O)NC(Cl)C(C)(C)c1ccccc1 + hydrogen chloride, Cl	-125.7	-122.4
CC(=O)OC(C)(C)CBr + ammonia, N -> CC(=O)OC(C)(C)CN + hydrogen bromide, Br	20.1	21.1
CC(=O)OC(C)(C)CBr + hydrogen chloride, Cl -> CC(=O)OC(C)(C)CCl + hydrogen bromide, Br	9.6	8.8
CC(=O)OC(C)(C)CBr + chlorine, ClCl -> CC(C)(CBr)OC(=O)CCl + hydrogen chloride, Cl	-97.4	-93.4
CC(=O)OC(C)(C)CBr + chlorine, ClCl -> CC(=O)OC(C)(C)C(Cl)Br + hydrogen chloride, Cl	-106.0	-102.8
CC(=O)OC(C)(C)CBr + methane, C -> ethane, CC + CC(C)(CBr)OC=O	42.7	41.5
CC(=O)OC(C)(C)CBr + water, O -> acetic acid, CC(=O)O + CC(C)(O)CBr	1.0	-6.1
CC(=O)OC(C)(C)CC#N + water, O -> CC(=O)OC(C)(C)CC(N)=O	-75.8	-26.8
CC(=O)OC(C)(C)CC#N + chlorine, ClCl -> CC(=O)OC(C)(CCl)CC#N + hydrogen chloride, Cl	-110.9	-108.1
CC(=O)OC(C)(C)CC#N + water, O -> acetic acid, CC(=O)O + CC(C)(O)CC#N	3.3	-3.8
CC(=O)OC(C)(C)CC#N + methane, C -> acetonitrile, CC#N + CC(=O)OC(C)(C)C	7.3	1.1
CC(=O)OC(C)(C)CC#N + methane, C -> CC(=O)OC(C)C + CCC#N	17.4	5.1
CC(=O)OC(C)(C)CC#N + chlorine, ClCl -> CC(=O)OC(C)(C)C(Cl)C#N + hydrogen chloride, Cl	-97.0	-94.0
CC(=O)OC(C)(C)CC(C)(C)C + methane, C -> ethane, CC + CC(=O)OC(C)CC(C)(C)C	3.9	-4.2
CC(=O)OC(C)(C)CC(C)(C)C + water, O -> acetic acid, CC(=O)O + CC(C)(C)CC(C)(C)O	9.2	1.1
CC(=O)OC(C)(C)CC(C)(C)C + chlorine, ClCl -> CC(=O)OC(C)(CCl)CC(C)(C)C + hydrogen chloride, Cl	-116.7	-113.7
CC(=O)OC(C)(C)CC(C)(C)C + chlorine, ClCl -> CC(=O)OC(C)(C)CC(C)(C)CCl + hydrogen chloride, Cl	-120.4	-117.4
CC(=O)OC(C)(C)CC(C)C + methane, C -> CC(=O)OC(C)C + CCC(C)C	12.7	-1.3
CC(=O)OC(C)(C)CC(C)C + methane, C -> ethane, CC + CC(=O)OC(C)CC(C)C	11.3	3.4
CC(=O)OC(C)(C)CC(C)C + chlorine, ClCl -> CC(=O)OC(C)(CCl)CC(C)C + hydrogen chloride, Cl	-114.1	-112.3
CC(=O)OC(C)(C)CC(C)C + water, O -> acetic acid, CC(=O)O + CC(C)CC(C)(C)O	9.2	1.2
CC(=O)OC(C)(C)CC(C)C + chlorine, ClCl -> CC(=O)OC(C)(C)C(Cl)C(C)C + hydrogen chloride, Cl	-118.8	-114.1